Calculated positions (Å) and forces (meV/Å, ±9), distorted molecules. Atoms in the order of the SMILES, hydrogens last

CC(=O)NCC(=O)/C=C(\O)[Si](C)(C)C

Energy above the relaxed shape: 1971 meV

31
positions, forces
C 1.171 0.460 -5.830 -15 4492 987
C 1.504 0.945 -4.355 13 -893 -3988
O 2.394 1.712 -4.153 1821 1739 573
N 0.797 0.389 -3.428 -4216 -3368 1541
C 0.929 0.628 -2.021 -927 1680 -860
C -0.090 -0.174 -1.189 5644 5299 1433
O -0.851 -0.834 -1.764 -4525 -3958 -1979
C 0.087 0.096 0.229 -880 -961 -263
C -0.746 -0.589 1.062 1128 1102 2422
O -1.711 -1.400 0.697 -504 -606 -2019
Si -0.670 -0.467 2.985 -736 4939 -1974
C -2.343 0.304 3.504 886 1718 -1645
C 0.729 0.790 3.352 -1922 -2414 4034
C -0.467 -2.040 3.610 2254 -4490 3424
H 0.924 1.437 -6.422 349 -1638 1069
H 0.310 -0.131 -5.849 -930 -1378 -332
H 2.072 0.123 -6.262 687 -955 -424
H -0.009 -0.266 -3.678 1732 1347 451
H 0.841 1.730 -1.875 -280 -670 360
H 1.911 0.426 -1.741 1721 -604 776
H 0.873 0.785 0.575 -627 -606 -207
H -1.693 -1.424 -0.303 -273 -195 758
H -2.377 0.336 4.575 -233 163 610
H -3.168 -0.289 3.115 -92 73 29
H -2.421 1.411 3.072 101 -2345 960
H 1.665 0.425 3.122 2056 -675 -861
H 0.546 1.718 2.974 -440 2450 -1230
H 0.776 0.918 4.513 -226 -155 -1818
H -1.187 -2.780 3.313 -485 -134 -450
H -0.522 -2.088 4.761 130 329 -1560
H 0.549 -2.509 3.375 -1215 712 184

O=C[C@@H](/C=C/C(F)F)[N+](=O)[O-]

Energy above the relaxed shape: 4408 meV

16
positions, forces
O -1.878 1.459 -1.929 4193 1205 3618
C -0.959 1.788 -1.090 -2911 466 -2732
C -0.789 1.070 0.265 484 -4669 -5100
C 0.254 -0.097 0.059 4465 7847 -539
C 0.077 -1.334 -0.039 -2541 -2931 -167
C 1.086 -2.260 -0.173 8946 -5227 -1176
F 1.291 -3.022 1.078 -1475 1046 -2733
F 1.023 -3.244 -1.384 -1081 2160 3313
N -0.309 1.977 1.230 -4497 -227 8881
O -1.080 1.999 2.292 -692 -676 -2756
O 0.714 2.522 1.448 3884 935 -3454
H -0.305 2.747 -1.211 -961 -1585 -162
H -1.641 0.286 0.257 -44 2562 1702
H 1.364 0.310 -0.125 -2384 -910 578
H -0.810 -1.844 0.089 -2420 -507 312
H 2.238 -2.011 -0.369 -2964 512 414